## Reaction enthalpies from bond strengths (calculated, gas phase, 298.15 K, bond dissociation enthalpies in kJ/mol, ±2 kJ/mol)

CSC(CN)CS + hydrogen peroxide, OO → OCS + CSC(O)CN: ΔH -229.7 kJ/mol
  broken: C-C in CSC(CN)CS 321.4, O-O in hydrogen peroxide, OO 209.5
  formed: C-O in OCS 372.7, C-O in CSC(O)CN 387.9

CC(C)(C)C1CCC1=O + chlorine, ClCl → CC(C)(CCl)C1CCC1=O + hydrogen chloride, Cl: ΔH -121.5 kJ/mol
  broken: C-H in CC(C)(C)C1CCC1=O 426.7, Cl-Cl in chlorine, ClCl 242.0
  formed: C-Cl in CC(C)(CCl)C1CCC1=O 359.1, H-Cl in hydrogen chloride, Cl 431.1